**Reaction enthalpies from bond strengths (calculated, gas phase, 298.15 K, bond dissociation enthalpies in kJ/mol, ±2 kJ/mol)**

O=C(NCF)NCCl + O → O=C(NCF)NC(O)Cl + [H][H]: ΔH 58.1 kJ/mol
  broken: C-H in O=C(NCF)NCCl 403.5, O-H in O 496.4
  formed: C-O in O=C(NCF)NC(O)Cl 406.4, H-H in [H][H] 435.4

CC(=O)ON1CCC(F)C1 + O → CC(=O)ON1CCC(O)C1 + F: ΔH 1.7 kJ/mol
  broken: C-F in CC(=O)ON1CCC(F)C1 470.0, O-H in O 496.4
  formed: C-O in CC(=O)ON1CCC(O)C1 394.4, F-H in F 570.3